Heart of single atoms of C and H, C10H10, computed:

Start (Å):
H (0.02, 1.03, 0.15); C (0.53, 2.05, 0.04); H (1.34, 2.45, 0.04); C (2.34, 2.28, -0.06); H (3.07, 1.79, 0.06); C (3.33, 0.82, -0.10); H (2.99, -0.19, -0.02); C (2.37, -0.92, -0.02); H (1.61, -1.71, -0.12); C (0.98, -2.27, 0.08); H (0.19, -3.16, 0.10); C (-0.97, -2.30, -0.03); H (-1.60, -1.61, -0.03); C (-2.34, -1.08, 0.06); H (-2.90, -0.18, 0.12); C (-3.31, 0.90, -0.08); H (-3.13, 1.74, 0.02); C (-2.44, 2.40, -0.04); H (-1.27, 2.41, 0.03); C (-0.37, 1.97, 0.09)

Relaxed: 2 C3H3 and 2 C2H2
Energy released: 67.0 eV, ±2%

Relaxed positions (Å):
H (-1.19, -0.68, 0.99); C (-0.20, 1.05, -0.19); H (0.73, 1.53, 0.08); C (3.16, 1.28, 0.52); H (3.55, 1.61, 1.48); C (3.85, 0.74, -0.63); H (4.55, 0.90, -1.43); C (3.03, -0.07, -0.02); H (2.57, -1.04, 0.04); C (0.91, -3.48, 0.07); H (1.36, -4.27, 0.63); C (0.40, -2.60, -0.58); H (-0.04, -1.82, -1.14); C (-1.16, 0.56, -0.88); H (-3.27, 2.07, -1.01); C (-3.99, 2.58, -0.42); H (-5.52, 3.69, 0.83); C (-4.80, 3.17, 0.24); H (-2.11, 0.91, 1.12); C (-1.40, 0.30, 0.57)

Heated to 2200 K, 1.5 ps at each temperature: C6H6 and 2 C2H2

* * *

Star of single atoms of S, S21:

Start (Å):
S -0.06 6.58 -0.06
S -0.53 4.63 0.01
S -1.18 2.80 0.00
S -1.70 1.25 -0.12
S -2.29 -0.63 -0.06
S -2.93 -2.41 0.07
S -3.47 -4.18 0.06
S -1.71 -3.69 0.01
S -0.16 -2.55 0.02
S 1.42 -1.48 -0.04
S 2.83 -0.41 -0.01
S 4.43 0.66 -0.02
S 5.82 1.76 -0.07
S 2.71 2.00 0.08
S 0.96 1.98 0.12
S -2.87 2.03 0.03
S -4.62 2.00 -0.14
S -4.32 0.68 0.02
S 1.69 -3.84 -0.03
S 3.23 -4.89 -0.08
S 2.88 -2.41 0.01

Relaxed: S8, 2 S5 and S3
Energy released: 1468 kcal/mol, ±2%

Relaxed positions (Å):
S 0.14 4.59 0.31
S 0.75 3.76 1.92
S -0.94 2.67 2.80
S -2.19 1.96 -0.11
S -3.06 0.22 0.32
S -2.87 -2.85 -0.86
S -2.78 -4.86 -0.38
S -1.67 -3.47 0.70
S 0.22 -0.76 1.47
S 0.29 -0.56 -0.45
S 3.67 0.33 0.71
S 4.22 0.00 -1.08
S 5.07 -1.56 -1.77
S 3.15 1.21 -2.49
S 2.10 2.41 -1.44
S -2.44 3.15 1.59
S -5.38 2.47 -0.43
S -5.16 0.58 -0.20
S 2.14 -3.01 0.48
S 3.41 -4.34 -0.06
S 1.45 -2.08 -1.23

Heated to 2200 K, 1.5 ps at each temperature: 2 S4, 3 S3 and 2 S2